A distorted molecule, calculated positions (Å) and forces (eV/Å, ±0.009). Atoms in the order of the SMILES, hydrogens last

# COc1ccc(CC(=N)NC(C)=O)cc1

Energy above the relaxed shape: 0.612 eV

C1: at (1.221, 0.268, 5.277); force (-1.400, 1.401, -2.442)
O2: at (1.090, -0.817, 4.337); force (0.584, -0.277, 2.147)
C3: at (0.919, -0.571, 3.050); force (-0.535, 1.259, -1.239)
C4: at (0.827, -1.663, 2.194); force (-0.146, 1.644, -0.431)
C5: at (0.617, -1.452, 0.842); force (0.560, -2.249, -0.164)
C6: at (0.548, -0.203, 0.298); force (-0.174, 1.001, -1.317)
C7: at (0.352, -0.034, -1.192); force (-1.966, 3.063, 1.059)
C8: at (-1.183, 0.048, -1.558); force (3.946, -0.893, -0.631)
N9: at (-2.126, -0.130, -0.781); force (-2.160, 0.169, 1.164)
N10: at (-1.471, 0.150, -2.906); force (0.245, 0.244, -0.589)
C11: at (-0.678, 0.282, -4.012); force (1.913, 0.150, 0.386)
C12: at (-1.407, 0.427, -5.324); force (-1.597, 1.065, 1.076)
O13: at (0.551, 0.304, -3.927); force (-1.164, 0.028, -0.476)
C14: at (0.634, 0.898, 1.135); force (-0.287, -0.923, 1.033)
C15: at (0.773, 0.720, 2.517); force (0.468, -0.171, -0.456)
H16: at (1.323, -0.150, 6.239); force (0.405, -0.494, 0.843)
H17: at (0.270, 0.878, 5.239); force (0.840, -0.604, 0.199)
H18: at (2.025, 0.971, 4.971); force (-0.174, -0.693, 0.426)
H19: at (0.953, -2.595, 2.624); force (0.118, -1.825, 0.518)
H20: at (0.615, -2.336, 0.163); force (-0.167, 0.755, 0.613)
H21: at (0.806, -0.768, -1.761); force (0.820, -1.508, -1.072)
H22: at (0.766, 0.945, -1.541); force (-0.056, -0.834, 0.319)
H23: at (-1.800, -0.201, 0.169); force (0.095, -0.137, 0.323)
H24: at (-2.434, 0.092, -3.059); force (-1.583, -0.016, -0.331)
H25: at (-2.363, -0.133, -5.293); force (0.566, 0.277, -0.261)
H26: at (-1.656, 1.508, -5.500); force (0.195, -0.919, 0.316)
H27: at (-0.784, 0.126, -6.115); force (0.707, -0.573, -0.882)
H28: at (0.511, 1.875, 0.751); force (0.075, 0.870, -0.383)
H29: at (0.885, 1.591, 3.132); force (-0.128, 0.192, 0.257)